# Enthalpies of isomers, calculated (gas phase, 298.15 K, from a machine-learned potential, ±1.3 kJ/mol)

## C16H23NO2S

isomer: ΔH relative to the lowest isomer listed (kJ/mol)
- O/N=C/[C@@](O)(CCC[C@@H]1CC[C@@H]2C[C@@H]2C1)c1cccs1: 1
- O/N=C/[C@@](O)(CCC[C@@H]1CC[C@H]2C[C@H]2C1)c1cccs1: 1
- O/N=C/[C@@](O)(CCC[C@H]1CC[C@H]2C[C@H]2C1)c1cccs1: 0

## C10H12F3N3O2S

- ON/C(=C/[C@@H]1CCOCS1)c1n[nH]cc1C(F)(F)F: 4
- ON/C(=C\[C@@H]1CCOCS1)c1n[nH]cc1C(F)(F)F: 0

## C17H23N3O2

- NC(=O)[C@H]1CC[C@@H](Nc2ccccc2C(=O)NC2CC2)CC1: 2
- NC(=O)[C@H]1CC[C@H](Nc2ccccc2C(=O)NC2CC2)CC1: 0

## C12H16O

- C=C/C=C(\C(=O)C1CCC1)C1CC1: 5
- C=C/C=C(/C(=O)C1CCC1)C1CC1: 0

## C15H17N5O2S

- COC(=O)/C(=C/[C@@H]1CCSc2nncnc21)CNc1cc[nH]c1: 1
- COC(=O)/C(=C\[C@@H]1CCSc2nncnc21)CNc1cc[nH]c1: 0

## C4H6N2O2S

- N#CNS(=O)(=O)C1CC1: 185
- NS(=O)(=O)c1cc[nH]c1: 48
- OCCc1nc(O)ns1: 0

## C6H8FNO3

- O=C[C@@H]1[C@H](F)CC[C@@H]1[N+](=O)[O-]: 18
- O=C[C@@H]1[C@@H](F)CC[C@@H]1[N+](=O)[O-]: 4
- O=C[C@H]1[C@H](F)CC[C@@H]1[N+](=O)[O-]: 3
- O=C[C@@H]1[C@H](F)CC[C@H]1[N+](=O)[O-]: 0

## C5H9NO2S

- C=C[C@@H]1N[C@H]1S(C)(=O)=O: 140
- CC(=O)[C@@H]1N[C@H]1[S@@](C)=O: 123
- COC(=O)[C@@H]1N[C@H]1SC: 45
- CS[C@@H]1O[C@@H]1NC(C)=O: 20
- CS[C@@H]1N[C@H]1CC(=O)O: 0